**Bond lengths and angles, calculated (isolated molecules, atoms numbered as in the SMILES, hydrogens last)**

C=C/C=C(/C(=O)OC(C)=O)C(C)C

{"bond": "C1=C2", "length_angstrom": 1.340}
{"bond": "C2-C3", "length_angstrom": 1.450}
{"bond": "C3=C4", "length_angstrom": 1.350}
{"bond": "C4-C5", "length_angstrom": 1.477}
{"bond": "C5=O6", "length_angstrom": 1.193}
{"bond": "C5-O7", "length_angstrom": 1.415}
{"bond": "O7-C8", "length_angstrom": 1.362}
{"bond": "C8-C9", "length_angstrom": 1.496}
{"bond": "C8=O10", "length_angstrom": 1.200}
{"bond": "C4-C11", "length_angstrom": 1.510}
{"bond": "C11-C12", "length_angstrom": 1.530}
{"bond": "C11-C13", "length_angstrom": 1.530}
{"bond": "C1-H14", "length_angstrom": 1.079}
{"bond": "C1-H15", "length_angstrom": 1.082}
{"bond": "C2-H16", "length_angstrom": 1.081}
{"bond": "C3-H17", "length_angstrom": 1.083}
{"bond": "C9-H18", "length_angstrom": 1.088}
{"bond": "C9-H19", "length_angstrom": 1.088}
{"bond": "C9-H20", "length_angstrom": 1.084}
{"bond": "C11-H21", "length_angstrom": 1.090}
{"bond": "C12-H22", "length_angstrom": 1.089}
{"bond": "C12-H23", "length_angstrom": 1.090}
{"bond": "C12-H24", "length_angstrom": 1.088}
{"bond": "C13-H25", "length_angstrom": 1.088}
{"bond": "C13-H26", "length_angstrom": 1.090}
{"bond": "C13-H27", "length_angstrom": 1.090}

{"angle": "C1-C2-C3", "value_degrees": 121.7}
{"angle": "C2-C3-C4", "value_degrees": 126.7}
{"angle": "C3-C4-C5", "value_degrees": 118.2}
{"angle": "C3-C4-C11", "value_degrees": 124.9}
{"angle": "C5-C4-C11", "value_degrees": 116.9}
{"angle": "C4-C5-O6", "value_degrees": 126.2}
{"angle": "C4-C5-O7", "value_degrees": 115.3}
{"angle": "O6-C5-O7", "value_degrees": 118.5}
{"angle": "C5-O7-C8", "value_degrees": 114.5}
{"angle": "O7-C8-C9", "value_degrees": 110.8}
{"angle": "O7-C8-O10", "value_degrees": 122.7}
{"angle": "C9-C8-O10", "value_degrees": 126.5}
{"angle": "C4-C11-C12", "value_degrees": 111.9}
{"angle": "C4-C11-C13", "value_degrees": 111.7}

C=C/C=C(/C(=O)OC(C)=O)c1ccc(Cl)cc1

{"bond": "C1=C2", "length_angstrom": 1.340}
{"bond": "C2-C3", "length_angstrom": 1.449}
{"bond": "C3=C4", "length_angstrom": 1.352}
{"bond": "C4-C5", "length_angstrom": 1.483}
{"bond": "C5=O6", "length_angstrom": 1.203}
{"bond": "C5-O7", "length_angstrom": 1.366}
{"bond": "O7-C8", "length_angstrom": 1.400}
{"bond": "C8-C9", "length_angstrom": 1.498}
{"bond": "C8=O10", "length_angstrom": 1.190}
{"bond": "C4-C11", "length_angstrom": 1.480}
{"bond": "C11:C12", "length_angstrom": 1.397}
{"bond": "C12:C13", "length_angstrom": 1.388}
{"bond": "C13:C14", "length_angstrom": 1.389}
{"bond": "C14-Cl15", "length_angstrom": 1.730}
{"bond": "C14:C16", "length_angstrom": 1.387}
{"bond": "C16:C17", "length_angstrom": 1.390}
{"bond": "C17:C11", "length_angstrom": 1.395}
{"bond": "C1-H18", "length_angstrom": 1.082}
{"bond": "C1-H19", "length_angstrom": 1.079}
{"bond": "C2-H20", "length_angstrom": 1.082}
{"bond": "C3-H21", "length_angstrom": 1.082}
{"bond": "C9-H22", "length_angstrom": 1.085}
{"bond": "C9-H23", "length_angstrom": 1.086}
{"bond": "C9-H24", "length_angstrom": 1.086}
{"bond": "C12-H25", "length_angstrom": 1.080}
{"bond": "C13-H26", "length_angstrom": 1.080}
{"bond": "C16-H27", "length_angstrom": 1.080}
{"bond": "C17-H28", "length_angstrom": 1.082}

{"angle": "C1-C2-C3", "value_degrees": 121.8}
{"angle": "C2-C3-C4", "value_degrees": 125.6}
{"angle": "C3-C4-C5", "value_degrees": 120.1}
{"angle": "C3-C4-C11", "value_degrees": 123.8}
{"angle": "C5-C4-C11", "value_degrees": 116.1}
{"angle": "C4-C5-O6", "value_degrees": 124.5}
{"angle": "C4-C5-O7", "value_degrees": 112.6}
{"angle": "O6-C5-O7", "value_degrees": 122.9}
{"angle": "C5-O7-C8", "value_degrees": 120.7}
{"angle": "O7-C8-C9", "value_degrees": 117.2}
{"angle": "O7-C8-O10", "value_degrees": 117.2}
{"angle": "C9-C8-O10", "value_degrees": 125.5}
{"angle": "C4-C11-C12", "value_degrees": 121.1}
{"angle": "C4-C11-C17", "value_degrees": 120.1}

C=C/C=C(/C(=O)OC(C)=O)c1ccc(F)cc1

{"bond": "C1=C2", "length_angstrom": 1.340}
{"bond": "C2-C3", "length_angstrom": 1.449}
{"bond": "C3=C4", "length_angstrom": 1.352}
{"bond": "C4-C5", "length_angstrom": 1.484}
{"bond": "C5=O6", "length_angstrom": 1.202}
{"bond": "C5-O7", "length_angstrom": 1.367}
{"bond": "O7-C8", "length_angstrom": 1.399}
{"bond": "C8-C9", "length_angstrom": 1.498}
{"bond": "C8=O10", "length_angstrom": 1.191}
{"bond": "C4-C11", "length_angstrom": 1.480}
{"bond": "C11:C12", "length_angstrom": 1.396}
{"bond": "C12:C13", "length_angstrom": 1.390}
{"bond": "C13:C14", "length_angstrom": 1.382}
{"bond": "C14-F15", "length_angstrom": 1.342}
{"bond": "C14:C16", "length_angstrom": 1.384}
{"bond": "C16:C17", "length_angstrom": 1.388}
{"bond": "C17:C11", "length_angstrom": 1.397}
{"bond": "C1-H18", "length_angstrom": 1.082}
{"bond": "C1-H19", "length_angstrom": 1.080}
{"bond": "C2-H20", "length_angstrom": 1.082}
{"bond": "C3-H21", "length_angstrom": 1.082}
{"bond": "C9-H22", "length_angstrom": 1.086}
{"bond": "C9-H23", "length_angstrom": 1.085}
{"bond": "C9-H24", "length_angstrom": 1.086}
{"bond": "C12-H25", "length_angstrom": 1.081}
{"bond": "C13-H26", "length_angstrom": 1.079}
{"bond": "C16-H27", "length_angstrom": 1.080}
{"bond": "C17-H28", "length_angstrom": 1.080}

{"angle": "C1-C2-C3", "value_degrees": 121.6}
{"angle": "C2-C3-C4", "value_degrees": 125.7}
{"angle": "C3-C4-C5", "value_degrees": 120.0}
{"angle": "C3-C4-C11", "value_degrees": 123.9}
{"angle": "C5-C4-C11", "value_degrees": 116.1}
{"angle": "C4-C5-O6", "value_degrees": 124.6}
{"angle": "C4-C5-O7", "value_degrees": 112.4}
{"angle": "O6-C5-O7", "value_degrees": 123.0}
{"angle": "C5-O7-C8", "value_degrees": 121.1}
{"angle": "O7-C8-C9", "value_degrees": 117.4}
{"angle": "O7-C8-O10", "value_degrees": 117.0}
{"angle": "C9-C8-O10", "value_degrees": 125.4}
{"angle": "C4-C11-C12", "value_degrees": 120.3}
{"angle": "C4-C11-C17", "value_degrees": 120.9}

C=C/C=C(/C(=O)OC(C)=O)c1ccccc1

{"bond": "C1=C2", "length_angstrom": 1.340}
{"bond": "C2-C3", "length_angstrom": 1.447}
{"bond": "C3=C4", "length_angstrom": 1.349}
{"bond": "C4-C5", "length_angstrom": 1.486}
{"bond": "C5=O6", "length_angstrom": 1.193}
{"bond": "C5-O7", "length_angstrom": 1.400}
{"bond": "O7-C8", "length_angstrom": 1.367}
{"bond": "C8-C9", "length_angstrom": 1.494}
{"bond": "C8=O10", "length_angstrom": 1.199}
{"bond": "C4-C11", "length_angstrom": 1.482}
{"bond": "C11:C12", "length_angstrom": 1.396}
{"bond": "C12:C13", "length_angstrom": 1.390}
{"bond": "C13:C14", "length_angstrom": 1.391}
{"bond": "C14:C15", "length_angstrom": 1.392}
{"bond": "C15:C16", "length_angstrom": 1.390}
{"bond": "C16:C11", "length_angstrom": 1.397}
{"bond": "C1-H17", "length_angstrom": 1.080}
{"bond": "C1-H18", "length_angstrom": 1.082}
{"bond": "C2-H19", "length_angstrom": 1.082}
{"bond": "C3-H20", "length_angstrom": 1.084}
{"bond": "C9-H21", "length_angstrom": 1.090}
{"bond": "C9-H22", "length_angstrom": 1.084}
{"bond": "C9-H23", "length_angstrom": 1.087}
{"bond": "C12-H24", "length_angstrom": 1.081}
{"bond": "C13-H25", "length_angstrom": 1.081}
{"bond": "C14-H26", "length_angstrom": 1.081}
{"bond": "C15-H27", "length_angstrom": 1.081}
{"bond": "C16-H28", "length_angstrom": 1.082}

{"angle": "C1-C2-C3", "value_degrees": 121.9}
{"angle": "C2-C3-C4", "value_degrees": 125.6}
{"angle": "C3-C4-C5", "value_degrees": 116.3}
{"angle": "C3-C4-C11", "value_degrees": 124.1}
{"angle": "C5-C4-C11", "value_degrees": 119.6}
{"angle": "C4-C5-O6", "value_degrees": 126.2}
{"angle": "C4-C5-O7", "value_degrees": 114.5}
{"angle": "O6-C5-O7", "value_degrees": 119.1}
{"angle": "C5-O7-C8", "value_degrees": 116.2}
{"angle": "O7-C8-C9", "value_degrees": 110.9}
{"angle": "O7-C8-O10", "value_degrees": 122.4}
{"angle": "C9-C8-O10", "value_degrees": 126.8}
{"angle": "C4-C11-C12", "value_degrees": 120.6}
{"angle": "C4-C11-C16", "value_degrees": 120.4}

C=C/C=C(\C(=O)OC(C)=O)c1ccccc1

{"bond": "C1=C2", "length_angstrom": 1.340}
{"bond": "C2-C3", "length_angstrom": 1.449}
{"bond": "C3=C4", "length_angstrom": 1.351}
{"bond": "C4-C5", "length_angstrom": 1.486}
{"bond": "C5=O6", "length_angstrom": 1.194}
{"bond": "C5-O7", "length_angstrom": 1.397}
{"bond": "O7-C8", "length_angstrom": 1.371}
{"bond": "C8-C9", "length_angstrom": 1.493}
{"bond": "C8=O10", "length_angstrom": 1.197}
{"bond": "C4-C11", "length_angstrom": 1.480}
{"bond": "C11:C12", "length_angstrom": 1.398}
{"bond": "C12:C13", "length_angstrom": 1.389}
{"bond": "C13:C14", "length_angstrom": 1.391}
{"bond": "C14:C15", "length_angstrom": 1.391}
{"bond": "C15:C16", "length_angstrom": 1.390}
{"bond": "C16:C11", "length_angstrom": 1.397}
{"bond": "C1-H17", "length_angstrom": 1.082}
{"bond": "C1-H18", "length_angstrom": 1.080}
{"bond": "C2-H19", "length_angstrom": 1.079}
{"bond": "C3-H20", "length_angstrom": 1.085}
{"bond": "C9-H21", "length_angstrom": 1.090}
{"bond": "C9-H22", "length_angstrom": 1.084}
{"bond": "C9-H23", "length_angstrom": 1.087}
{"bond": "C12-H24", "length_angstrom": 1.082}
{"bond": "C13-H25", "length_angstrom": 1.081}
{"bond": "C14-H26", "length_angstrom": 1.081}
{"bond": "C15-H27", "length_angstrom": 1.081}
{"bond": "C16-H28", "length_angstrom": 1.081}

{"angle": "C1-C2-C3", "value_degrees": 121.0}
{"angle": "C2-C3-C4", "value_degrees": 128.0}
{"angle": "C3-C4-C5", "value_degrees": 120.7}
{"angle": "C3-C4-C11", "value_degrees": 121.0}
{"angle": "C5-C4-C11", "value_degrees": 118.4}
{"angle": "C4-C5-O6", "value_degrees": 126.8}
{"angle": "C4-C5-O7", "value_degrees": 114.7}
{"angle": "O6-C5-O7", "value_degrees": 118.3}
{"angle": "C5-O7-C8", "value_degrees": 117.9}
{"angle": "O7-C8-C9", "value_degrees": 110.5}
{"angle": "O7-C8-O10", "value_degrees": 122.6}
{"angle": "C9-C8-O10", "value_degrees": 126.9}
{"angle": "C4-C11-C12", "value_degrees": 120.6}
{"angle": "C4-C11-C16", "value_degrees": 120.5}

C=C/C=C(/C(=O)OC(F)(F)F)c1ccc(F)cc1

{"bond": "C1=C2", "length_angstrom": 1.340}
{"bond": "C2-C3", "length_angstrom": 1.449}
{"bond": "C3=C4", "length_angstrom": 1.352}
{"bond": "C4-C5", "length_angstrom": 1.479}
{"bond": "C5=O6", "length_angstrom": 1.194}
{"bond": "C5-O7", "length_angstrom": 1.391}
{"bond": "O7-C8", "length_angstrom": 1.366}
{"bond": "C8-F9", "length_angstrom": 1.323}
{"bond": "C8-F10", "length_angstrom": 1.323}
{"bond": "C8-F11", "length_angstrom": 1.322}
{"bond": "C4-C12", "length_angstrom": 1.481}
{"bond": "C12:C13", "length_angstrom": 1.397}
{"bond": "C13:C14", "length_angstrom": 1.388}
{"bond": "C14:C15", "length_angstrom": 1.384}
{"bond": "C15-F16", "length_angstrom": 1.342}
{"bond": "C15:C17", "length_angstrom": 1.382}
{"bond": "C17:C18", "length_angstrom": 1.390}
{"bond": "C18:C12", "length_angstrom": 1.396}
{"bond": "C1-H19", "length_angstrom": 1.082}
{"bond": "C1-H20", "length_angstrom": 1.080}
{"bond": "C2-H21", "length_angstrom": 1.082}
{"bond": "C3-H22", "length_angstrom": 1.082}
{"bond": "C13-H23", "length_angstrom": 1.080}
{"bond": "C14-H24", "length_angstrom": 1.079}
{"bond": "C17-H25", "length_angstrom": 1.080}
{"bond": "C18-H26", "length_angstrom": 1.081}

{"angle": "C1-C2-C3", "value_degrees": 121.7}
{"angle": "C2-C3-C4", "value_degrees": 125.4}
{"angle": "C3-C4-C5", "value_degrees": 120.4}
{"angle": "C3-C4-C12", "value_degrees": 123.9}
{"angle": "C5-C4-C12", "value_degrees": 115.7}
{"angle": "C4-C5-O6", "value_degrees": 126.1}
{"angle": "C4-C5-O7", "value_degrees": 111.5}
{"angle": "O6-C5-O7", "value_degrees": 122.4}
{"angle": "C5-O7-C8", "value_degrees": 117.8}
{"angle": "O7-C8-F9", "value_degrees": 112.2}
{"angle": "O7-C8-F10", "value_degrees": 106.4}
{"angle": "O7-C8-F11", "value_degrees": 112.3}
{"angle": "F9-C8-F10", "value_degrees": 108.4}
{"angle": "F9-C8-F11", "value_degrees": 108.8}